Enthalpies of isomers, computed (isolated molecules, 298.15 K)

**C10H12N2 (±0.01 eV)**

isomer                relative enthalpy (eV)
C=C(C)/C=N\Cc1ccncc1  0.307
C=C(C)/C=N/Cc1ccncc1  0.000

**C14H13ClO6 (±0.013 eV)**

isomer                                         relative enthalpy (eV)
O=C(O)c1ccccc1C(=O)[C@@H]1OCC[C@@H]1C(=O)OCCl  0.126
O=C(O)c1ccccc1C(=O)[C@@H]1OCC[C@H]1C(=O)OCCl   0.000

**C7H11NO (±0.018 eV)**

isomer                relative enthalpy (eV)
C#C[C@@H](CC=O)CCN    2.025
C#CC[C@@H](CN)CC=O    1.934
CC#C[C@@H](CN)CC=O    1.796
C[C@@H](CN)c1ccco1    0.530
CCC[C@@H](C#N)CC=O    0.338
CC[C@@H](CC#N)C(C)=O  0.000

**C14H21N5 (±0.013 eV)**

isomer                                     relative enthalpy (eV)
CC[C@@H]1NCC[C@@H]1[C@@H](N)C#Cc1ccnnc1CN  0.144
CC[C@@H]1NCC[C@H]1[C@@H](N)C#Cc1ccnnc1CN   0.111
CC[C@@H]1NCC[C@@H]1[C@H](N)C#Cc1ccnnc1CN   0.100
CC[C@@H]1NCC[C@H]1[C@H](N)C#Cc1ccnnc1CN    0.000

**C6H8OS2 (±0.008 eV)**

isomer                 relative enthalpy (eV)
C=C[C@@H](S)S/C=C\C=O  0.044
C=C[C@@H](S)S/C=C/C=O  0.000

**C8H8N6O3 (±0.03 eV)**

isomer                               relative enthalpy (eV)
CNc1ccc(NC(=O)c2nonc2O)nn1           2.265
CC(=O)c1nnn(C(=O)Oc2ccn(C)n2)n1      1.858
NC(=O)n1cnc(Oc2cccnc2NO)n1           1.010
COC(=O)c1cc(C(=O)Nc2c[nH]nn2)n[nH]1  0.182
COC(=O)n1nncc1NC(=O)c1cnc[nH]1       0.000